Conformers of O/N=C/n1cc(S)nn1, calculated (gas phase, atoms numbered as in the SMILES, hydrogens last, ±0.004 eV)

conformer: shape | ΔE (eV)
1: H10-O1-N2-C3 -180°; N2-C3-N4-C5 0°; C5-C6-S7-H13 -179° | 0.000
2: H10-O1-N2-C3 -180°; N2-C3-N4-C5 0°; C5-C6-S7-H13 0° | 0.047
3: H10-O1-N2-C3 -180°; N2-C3-N4-C5 -179°; C5-C6-S7-H13 180° | 0.211
4: H10-O1-N2-C3 -180°; N2-C3-N4-C5 -180°; C5-C6-S7-H13 -3° | 0.265